## Dissociation curves of C=C(C)[SiH3] and CC, Si···C, calculated (isolated molecules, molecules kept rigid in the shapes that they have in contact, zero with the same shapes far apart, ±0.004 eV)

| distance (Å) | energy (eV) |
| --- | --- |
| 3.68 | -0.042 |
| 3.88 | -0.079 |
| 4.08 | -0.087 |
| 4.28 | -0.082 |
| 4.48 | -0.072 |
| 4.78 | -0.055 |
| 5.08 | -0.040 |
| 5.58 | -0.023 |
| 6.08 | -0.014 |
| 7.08 | -0.005 |
| 8.08 | -0.002 |
| 10.08 | -0.001 |